Calculated geometry (gas phase, Å, at the energy minimum)

**COC(=O)N(C(=O)c1cn(C)cn1)[C@]1(F)S[C@H]1/C=N/O, C10H11FN4O4S**

Rotational constants (GHz): 0.629, 0.178, 0.158

31
C10H11FN4O4S
C -1.8612 -2.6952 0.8408
C 0.5692 0.9920 -1.7066
O -1.1666 -1.4731 1.1206
C -0.4607 0.0335 4.1619
N -0.4701 0.5546 0.4580
S 0.6746 2.0252 2.4867
H -1.2380 0.6969 4.5264
O -0.7721 -1.0789 6.0295
H 2.4209 2.0023 -5.1234
F -1.8738 1.3027 2.1182
H 0.8890 -0.4603 2.5422
H -0.3824 -1.8548 6.4378
H -2.8825 -2.4830 0.5365
N 1.2288 -0.2135 -1.7351
N 1.4640 0.8278 -3.6838
H -1.3528 -3.2402 0.0510
O -0.3084 2.6937 -0.3363
C -1.0857 -0.6465 0.0751
H 1.0003 1.1093 -5.7053
C 0.1820 0.2893 2.8670
H -1.8429 -3.2517 1.7701
C 0.7107 1.6517 -2.9010
O -1.5030 -0.8753 -1.0250
C 1.7512 -0.2745 -2.9330
H 2.3513 -1.0806 -3.3202
C -0.1200 1.5162 -0.5257
C 1.8691 1.0684 -5.0529
H 0.3450 2.6053 -3.2357
N -0.0642 -0.9784 4.8286
H 2.5127 0.2535 -5.3711
C -0.5844 0.9837 1.8047

**COC(=O)N(C(=O)c1cn(C)cn1)[C@]1(F)S[C@H]1/C=N\O, C10H11FN4O4S**

Rotational constants (GHz): 0.558, 0.190, 0.174

31
C10H11FN4O4S
C 1.3480 4.2986 2.3553
N -0.4943 -0.3499 -1.0162
H 1.6480 1.6033 3.0674
N 0.6739 0.9051 1.3093
F -1.4330 -1.2383 -2.9114
C -0.6027 1.0504 -0.8527
C 0.6952 -1.0770 -0.8672
C 0.1344 1.6334 0.2747
O 0.7309 -2.2677 -0.7147
S -3.2295 -0.6868 -1.0091
H 3.1771 -1.7569 -1.3051
H -3.0031 -5.3983 0.5796
H 0.4709 4.8843 2.6192
H 2.9651 -1.2356 0.3811
C -1.5925 -1.0558 -1.5692
O 1.7521 -0.2803 -0.9960
C 1.1531 1.8035 2.1319
C 0.2952 2.9778 0.4952
C -2.5900 -3.3915 -1.5680
H -0.0055 3.8335 -0.0811
N -2.8850 -4.5222 -1.0522
C -2.1730 -2.1943 -0.8210
H 1.9984 4.8881 1.7142
H -1.8086 -2.3520 0.1814
H 1.8863 4.0388 3.2619
H 3.7485 -0.1426 -0.7951
H -2.6712 -3.3408 -2.6440
O -1.3544 1.6986 -1.5416
C 2.9934 -0.9070 -0.6548
O -2.7834 -4.4950 0.3437
N 0.9557 3.0765 1.6845

**COC(=O)N(C(=O)c1cn(C)cn1)[C@]1(F)S[C@@H]1/C=N/O, C10H11FN4O4S**

Rotational constants (GHz): 0.425, 0.226, 0.212

31
C10H11FN4O4S
H 2.0888 -1.7238 -3.1698
N -1.9704 0.0704 2.9525
O 4.3203 -0.4573 -0.2116
H 0.2434 3.0415 -2.7986
O -2.2294 -1.8322 -0.8318
C 0.1433 -1.3385 -2.2647
O -0.9711 1.7331 -0.9176
H 1.2870 3.0397 -1.3631
C -2.6731 0.2522 4.2058
C -0.6778 0.4171 2.6893
H 1.9717 2.6135 -2.9573
H -2.8874 -0.7090 4.6672
H -2.0447 0.8344 4.8731
H 1.9737 -0.8697 -0.1555
C -1.4427 -0.4434 0.9051
S 0.4562 -3.0182 -1.7901
O 0.8402 1.1685 -2.1352
C -1.4715 -0.9717 -0.4593
C -2.4676 -0.4931 1.8147
N -0.3225 0.1256 1.4641
H -3.4739 -0.8626 1.7359
C -0.2473 0.9099 -1.4058
N -0.4483 -0.4697 -1.3131
C 1.0956 2.5661 -2.3216
C 1.5966 -1.6298 -2.2113
H 5.2333 -0.4072 -0.5031
H -0.0518 0.8742 3.4370
N 3.6699 -0.9585 -1.3444
C 2.4250 -1.1067 -1.1161
H -3.6022 0.7903 4.0381
F -0.3632 -1.1452 -3.5127

**COC(=O)N(C(=O)c1onnc1C#N)c1nnon1, C7H3N7O5**

Rotational constants (GHz): 0.646, 0.309, 0.250

22
C7H3N7O5
O 0.0189 1.6592 -0.5281
O -2.2577 -0.8283 1.5202
N -2.8496 0.1328 -2.7737
H 2.4579 2.4942 -0.0782
O 1.8288 0.5364 0.2200
H 2.5058 1.4428 -1.5158
N 0.8874 -0.3895 2.9302
C 2.6753 1.4959 -0.4448
N 1.3447 -1.3149 3.6379
C 0.5379 0.7608 0.0710
N -0.1936 -0.2457 0.7431
C 0.4161 -0.9659 1.7739
C -0.5118 -0.5855 -2.4691
C -1.7805 -0.1957 -1.9695
C -1.5900 -0.3664 0.6370
O 1.1599 -2.5196 2.9410
H 3.6855 1.1988 -0.1951
N 0.5762 -2.2520 1.7595
C -2.1886 -0.0259 -0.6810
N -3.8256 0.4742 -2.0693
N 0.5512 -0.8818 -2.8184
O -3.4480 0.3762 -0.6910